# Interaction energies (calculated, isolated molecules, molecules kept rigid in the shapes that they have in contact, zero with the same shapes far apart, ±0.4 kJ/mol)

## Sc1ccco1 and methanethiol, CS, S···S

{"distance_angstrom": 3.46, "energy_kj_per_mol": -10}
{"distance_angstrom": 3.66, "energy_kj_per_mol": -18}
{"distance_angstrom": 3.86, "energy_kj_per_mol": -20}
{"distance_angstrom": 4.06, "energy_kj_per_mol": -19}
{"distance_angstrom": 4.26, "energy_kj_per_mol": -17}
{"distance_angstrom": 4.56, "energy_kj_per_mol": -13}
{"distance_angstrom": 4.86, "energy_kj_per_mol": -10}
{"distance_angstrom": 5.36, "energy_kj_per_mol": -6}
{"distance_angstrom": 5.86, "energy_kj_per_mol": -3}
{"distance_angstrom": 6.86, "energy_kj_per_mol": -1}
{"distance_angstrom": 7.86, "energy_kj_per_mol": 0}
{"distance_angstrom": 9.86, "energy_kj_per_mol": 0}

## ethanol, CCO and acrolein, C=CC=O, H···O

{"distance_angstrom": 1.55, "energy_kj_per_mol": -10}
{"distance_angstrom": 1.75, "energy_kj_per_mol": -25}
{"distance_angstrom": 1.95, "energy_kj_per_mol": -28}
{"distance_angstrom": 2.15, "energy_kj_per_mol": -27}
{"distance_angstrom": 2.35, "energy_kj_per_mol": -23}
{"distance_angstrom": 2.65, "energy_kj_per_mol": -18}
{"distance_angstrom": 2.95, "energy_kj_per_mol": -13}
{"distance_angstrom": 3.45, "energy_kj_per_mol": -8}
{"distance_angstrom": 3.95, "energy_kj_per_mol": -5}
{"distance_angstrom": 4.95, "energy_kj_per_mol": -2}
{"distance_angstrom": 5.95, "energy_kj_per_mol": -1}
{"distance_angstrom": 7.95, "energy_kj_per_mol": 0}

## C#C/N=C/C=C and acetylene, C#C, N···C

{"distance_angstrom": 2.96, "energy_kj_per_mol": -7}
{"distance_angstrom": 3.16, "energy_kj_per_mol": -13}
{"distance_angstrom": 3.36, "energy_kj_per_mol": -15}
{"distance_angstrom": 3.56, "energy_kj_per_mol": -14}
{"distance_angstrom": 3.76, "energy_kj_per_mol": -12}
{"distance_angstrom": 4.06, "energy_kj_per_mol": -9}
{"distance_angstrom": 4.36, "energy_kj_per_mol": -7}
{"distance_angstrom": 4.86, "energy_kj_per_mol": -4}
{"distance_angstrom": 5.36, "energy_kj_per_mol": -3}
{"distance_angstrom": 6.36, "energy_kj_per_mol": -1}
{"distance_angstrom": 7.36, "energy_kj_per_mol": -1}
{"distance_angstrom": 9.36, "energy_kj_per_mol": 0}

## C#CC[C@@H]1CO1 and fluorobenzene, Fc1ccccc1, C···C

{"distance_angstrom": 2.93, "energy_kj_per_mol": -8}
{"distance_angstrom": 3.13, "energy_kj_per_mol": -17}
{"distance_angstrom": 3.33, "energy_kj_per_mol": -19}
{"distance_angstrom": 3.53, "energy_kj_per_mol": -17}
{"distance_angstrom": 3.73, "energy_kj_per_mol": -15}
{"distance_angstrom": 4.03, "energy_kj_per_mol": -12}
{"distance_angstrom": 4.33, "energy_kj_per_mol": -9}
{"distance_angstrom": 4.83, "energy_kj_per_mol": -5}
{"distance_angstrom": 5.33, "energy_kj_per_mol": -3}
{"distance_angstrom": 6.33, "energy_kj_per_mol": -1}
{"distance_angstrom": 7.33, "energy_kj_per_mol": -1}
{"distance_angstrom": 9.33, "energy_kj_per_mol": 0}

## CCCB(O)O and ammonia, N, H···N

{"distance_angstrom": 1.47, "energy_kj_per_mol": -12}
{"distance_angstrom": 1.67, "energy_kj_per_mol": -34}
{"distance_angstrom": 1.87, "energy_kj_per_mol": -39}
{"distance_angstrom": 2.07, "energy_kj_per_mol": -36}
{"distance_angstrom": 2.27, "energy_kj_per_mol": -31}
{"distance_angstrom": 2.57, "energy_kj_per_mol": -23}
{"distance_angstrom": 2.87, "energy_kj_per_mol": -16}
{"distance_angstrom": 3.37, "energy_kj_per_mol": -9}
{"distance_angstrom": 3.87, "energy_kj_per_mol": -5}
{"distance_angstrom": 4.87, "energy_kj_per_mol": -2}
{"distance_angstrom": 5.87, "energy_kj_per_mol": -1}
{"distance_angstrom": 7.87, "energy_kj_per_mol": 0}

## bromomethane, CBr and fluorine, FF, Br···F

{"distance_angstrom": 2.73, "energy_kj_per_mol": -1}
{"distance_angstrom": 2.93, "energy_kj_per_mol": -4}
{"distance_angstrom": 3.13, "energy_kj_per_mol": -5}
{"distance_angstrom": 3.33, "energy_kj_per_mol": -5}
{"distance_angstrom": 3.53, "energy_kj_per_mol": -4}
{"distance_angstrom": 3.83, "energy_kj_per_mol": -3}
{"distance_angstrom": 4.13, "energy_kj_per_mol": -2}
{"distance_angstrom": 4.63, "energy_kj_per_mol": -1}
{"distance_angstrom": 5.13, "energy_kj_per_mol": -1}
{"distance_angstrom": 6.13, "energy_kj_per_mol": 0}
{"distance_angstrom": 7.13, "energy_kj_per_mol": 0}
{"distance_angstrom": 9.13, "energy_kj_per_mol": 0}